Electron affinities of radicals, calculated (isolated molecules, 298.15 K, from a machine-learned potential, ±0.6 kcal/mol)

| radical | anion | electron affinity (kcal/mol) |
| --- | --- | --- |
| CP(C)C1COC(=O)[C]1c1ccncc1 | CP(C)C1COC(=O)[C-]1c1ccncc1 | 59.5 |